Isomers, calculated (gas phase, 298.15 K)

C11H15NOSi (±0.01 eV):

isomer: ΔH relative to the lowest isomer listed (eV)
- C=C[C@H](O/C=C/[SiH3])c1ccc(N)cc1: 0.000
- C=C[C@H](O/C=C\[SiH3])c1ccc(N)cc1: 0.059

C4H7N3O2S (±0.02 eV):

- CNS(=O)(=O)c1ncc[nH]1: 0.000
- CN(CO)c1nnc(O)s1: 0.418
- OCCN(O)c1csnn1: 2.292

C13H17NO (±0.03 eV):

- CC(=O)N[C@H]1CC[C@@H]1Cc1ccccc1: 0.000
- C=Cc1c(C(N)=O)cccc1C(C)(C)C: 0.002
- CCc1cccc(NC(=O)CC2CC2)c1: 0.212
- C=C(C)C[C@H](CC=O)c1ccc(N)cc1: 0.530
- Nc1ccc(/C(=C\CCO)C2CC2)cc1: 1.317

C8H15NO2 (±0.009 eV):

- CCO[C@H]1C[C@@H]2NCC[C@@]21O: 0.000
- CCO[C@H]1C[C@H]2NCC[C@]21O: 0.008
- CCO[C@H]1C[C@H]2NCC[C@@]21O: 1.021
- CCO[C@H]1C[C@@H]2NCC[C@]21O: 1.084